## Bonds broken and formed (computed, isolated molecules, 298.15 K, bond dissociation enthalpies in kJ/mol, from a machine-learned potential, ±1.9 kJ/mol)

COC(Br)CCN + S → NCCS + COCBr; broken C-C in COC(Br)CCN 379, S-H in S 380; formed C-S in NCCS 317, C-H in COCBr 405; ΔH 759 - 722 = 37 kJ/mol

COCC(Br)CCN + C → COCC(C)Br + CCN; broken C-C in COCC(Br)CCN 383, C-H in C 438; formed C-C in COCC(C)Br 381, C-H in CCN 426; ΔH 821 - 807 = 14 kJ/mol

CSCCC(C)Br + N → NBr + CCCCSC; broken Br-C in CSCCC(C)Br 302, N-H in N 449; formed Br-N in NBr 218, C-H in CCCCSC 413; ΔH 751 - 631 = 120 kJ/mol

FC(Br)CCS + Cl → SCCl + CC(F)Br; broken C-C in FC(Br)CCS 347, Cl-H in Cl 431; formed C-Cl in SCCl 318, C-H in CC(F)Br 424; ΔH 778 - 742 = 36 kJ/mol